Calculated reaction enthalpies from bond strengths (gas phase, 298.15 K, bond dissociation enthalpies in kJ/mol, ±1.9 kJ/mol):

CC#CCOO + O -> CO + C#CCOO
Broken: C-C in CC#CCOO 528.1, O-H in O 496.4
Formed: C-O in CO 384.1, C-H in C#CCOO 558.4
ΔH = 1024.5 - 942.5 = 82.0 kJ/mol

C#CCC(O)CCl + O -> C#CCC(O)(O)CCl + [H][H]
Broken: C-H in C#CCC(O)CCl 393.9, O-H in O 496.4
Formed: C-O in C#CCC(O)(O)CCl 410.4, H-H in [H][H] 435.4
ΔH = 890.3 - 845.8 = 44.5 kJ/mol